Conformers of N=C/C=C\[C@H]1CO1, calculated (gas phase, atoms numbered as in the SMILES, hydrogens last, ±0.4 kJ/mol):

conformer,shape,relative energy (kJ/mol)
1,N1-C2-C3-C4 -177°; C3-C4-C5-C6 147°,0.00
2,N1-C2-C3-C4 -180°; C3-C4-C5-C6 -86°,2.74
3,N1-C2-C3-C4 -20°; C3-C4-C5-C6 138°,4.02
4,N1-C2-C3-C4 -180°; C3-C4-C5-C6 -77°,7.84
5,N1-C2-C3-C4 -40°; C3-C4-C5-C6 139°,10.72

14
N=C/C=C\[C@H]1CO1 conformer 1, 0.00 kJ/mol
N -1.9220 1.0836 -2.3578
C -1.1772 0.8613 -1.3421
C -0.2051 -0.2249 -1.3836
C 0.5977 -0.5921 -0.3738
C 0.6522 0.0115 0.9674
C 0.9548 -0.8255 2.1337
O 1.9537 0.0200 1.5744
H -2.5394 1.8719 -2.1773
H -1.2362 1.4603 -0.4330
H -0.1627 -0.7587 -2.3237
H 1.2878 -1.4144 -0.5213
H 0.0902 0.9191 1.1421
H 1.1187 -1.8860 1.9881
H 0.5876 -0.5262 3.1068

14
N=C/C=C\[C@H]1CO1 conformer 2, 2.74 kJ/mol
N -2.6065 -0.2102 -1.5357
C -1.4867 0.0746 -0.9842
C -1.2887 -0.2898 0.4177
C -0.1932 -0.0744 1.1595
C 1.0928 0.5297 0.7490
C 2.1623 -0.2818 0.1553
O 1.4068 0.6358 -0.6372
H -2.6078 0.1073 -2.5026
H -0.6737 0.5773 -1.4995
H -2.1455 -0.7655 0.8779
H -0.2220 -0.3652 2.2040
H 1.4030 1.3912 1.3319
H 1.9639 -1.3253 -0.0506
H 3.1953 -0.0038 0.3145

14
N=C/C=C\[C@H]1CO1 conformer 3, 4.02 kJ/mol
N 0.1726 1.3832 1.6572
C 0.7196 1.8563 0.6020
C 0.5904 1.2317 -0.7169
C 0.2375 -0.0383 -0.9684
C -0.0745 -1.0820 0.0184
C -1.2114 -1.9791 -0.2185
O 0.1171 -2.4241 -0.4650
H 0.4036 1.9648 2.4592
H 1.3132 2.7727 0.6212
H 0.8315 1.8682 -1.5582
H 0.1900 -0.3701 -1.9992
H 0.2320 -0.9129 1.0397
H -1.7030 -2.4316 0.6328
H -1.8186 -1.8387 -1.1043

14
N=C/C=C\[C@H]1CO1 conformer 4, 7.84 kJ/mol
N 0.0210 -3.0136 0.4084
C -0.0449 -1.7849 0.0575
C -0.6042 -0.7211 0.8969
C -0.7162 0.5837 0.6056
C -0.2827 1.3091 -0.6065
C 1.1281 1.6475 -0.8415
O 0.4758 0.6305 -1.6011
H -0.3678 -3.1312 1.3461
H 0.3341 -1.5133 -0.9199
H -0.9778 -1.0505 1.8614
H -1.1892 1.2235 1.3427
H -1.0214 1.9925 -1.0131
H 1.8690 1.2848 -0.1412
H 1.3762 2.5430 -1.3954